Reaction energies (computed, isolated molecules, 298.15 K, machine-learned potential, ±3 kJ/mol)

reaction: type | heat of reaction (kJ/mol)
Oc1ccc(O)c(O)c1 + nitric acid, O[N+](=O)[O-] → O=[N+]([O-])c1cc(O)cc(O)c1O + water, O: nitration of the aromatic ring with nitric acid | -142.6
Oc1ccc(O)c(O)c1 + nitric acid, O[N+](=O)[O-] → O=[N+]([O-])c1c(O)ccc(O)c1O + water, O: nitration of the aromatic ring with nitric acid | -147.9
Oc1ccc(O)c(O)c1 + chlorine, ClCl → Oc1cc(O)c(O)c(Cl)c1 + hydrogen chloride, Cl: chlorination of the aromatic ring | -127.4
Oc1ccc(O)c(O)c1 + chlorine, ClCl → Oc1ccc(O)c(Cl)c1O + hydrogen chloride, Cl: chlorination of the aromatic ring | -127.4